# Isomers (calculated, isolated molecules, 298.15 K, ±1 kJ/mol)

## C9H11NO2

| isomer | ΔH relative to the lowest isomer listed (kJ/mol) |
| --- | --- |
| N/C=C\OCOc1ccccc1 | 0 |
| N/C=C/OCOc1ccccc1 | 14 |

## C11H15NO3

| isomer | ΔH relative to the lowest isomer listed (kJ/mol) |
| --- | --- |
| COC/N=C(\COc1ccccc1)OC | 0 |
| COC/N=C(/COc1ccccc1)OC | 15 |

## C7H13NO

| isomer | ΔH relative to the lowest isomer listed (kJ/mol) |
| --- | --- |
| CC/C=C/CNC(C)=O | 0 |
| CC/C=C\CNC(C)=O | 7 |

## C14H24S

| isomer | ΔH relative to the lowest isomer listed (kJ/mol) |
| --- | --- |
| C1CC[C@@H]2CSC[C@H]3CCC[C@@H]3[C@@H]2CC1 | 0 |
| C1CC[C@@H]2CSC[C@@H]3CCC[C@H]3[C@@H]2CC1 | 1 |
| C1CC[C@@H]2CSC[C@@H]3CCC[C@@H]3[C@@H]2CC1 | 13 |
| C1CC[C@@H]2CSC[C@@H]3CCC[C@H]3[C@H]2CC1 | 13 |

## C12H21NO5S

| isomer | ΔH relative to the lowest isomer listed (kJ/mol) |
| --- | --- |
| COC(=O)[C@@]12CC[C@@H](N(C)C)C[C@]1(S(C)(=O)=O)OC2 | 0 |
| COC(=O)[C@@]12CC[C@H](N(C)C)C[C@]1(S(C)(=O)=O)OC2 | 5 |
| COC(=O)[C@@]12CC[C@@H](N(C)C)C[C@@]1(S(C)(=O)=O)OC2 | 83 |
| COC(=O)[C@@]12CC[C@H](N(C)C)C[C@@]1(S(C)(=O)=O)OC2 | 88 |

## C8H12F3NO

| isomer | ΔH relative to the lowest isomer listed (kJ/mol) |
| --- | --- |
| C=C[C@@H](N)C[C@@H](C=C)OC(F)(F)F | 0 |
| C=C[C@@H](N)C[C@H](C=C)OC(F)(F)F | 1 |